Distorted molecules, calculated positions (Å) and forces (eV/Å, ±0.009). Atoms in the order of the SMILES, hydrogens last

C#C[C@@H](O)C(=O)Cc1ccc(F)cc1

Energy above the relaxed shape: 4.489 eV

atom x y z Fx Fy Fz
C1 -2.354 2.548 -1.087 -1.049 14.460 -4.789
C2 -2.286 1.491 -0.778 2.297 -16.170 5.643
C3 -2.024 -0.030 -0.208 -5.315 2.850 -6.800
O4 -3.367 -0.550 -0.037 1.792 2.212 2.586
C5 -1.278 -0.831 -1.420 1.541 5.901 7.271
O6 -1.820 -1.792 -1.678 -2.483 -6.032 -3.573
C7 0.108 -0.327 -1.566 0.872 -4.074 1.757
C8 0.954 -0.344 -0.210 -4.751 7.631 -4.901
C9 1.507 -1.353 0.307 0.318 -10.053 2.229
C10 2.098 -1.362 1.566 2.102 1.744 -0.771
C11 2.454 -0.077 2.012 0.195 -1.656 3.125
F12 3.134 -0.101 3.278 -0.879 0.646 -2.362
C13 1.971 1.106 1.479 -1.971 -2.108 -1.657
C14 1.061 0.939 0.374 2.275 2.601 -0.386
H15 -2.429 3.559 -1.485 0.002 -0.947 0.513
H16 -1.661 0.022 0.706 2.490 0.187 3.875
H17 -3.538 -1.148 -0.698 -0.394 -2.241 -2.505
H18 0.492 -1.046 -2.235 1.273 -0.528 -1.040
H19 0.014 0.567 -2.005 0.314 3.548 -1.336
H20 1.183 -2.487 -0.070 1.152 3.045 0.497
H21 2.605 -2.249 1.927 -0.428 0.200 0.371
H22 2.109 2.029 1.927 0.487 1.495 0.710
H23 0.776 1.950 -0.214 0.162 -2.710 1.545

C[Si](C)(C)/C=C/[C@@H](O)Cl

Energy above the relaxed shape: 1.384 eV

atom x y z Fx Fy Fz
C1 -1.152 2.333 -0.201 -0.866 -2.725 -1.653
Si2 -0.751 0.511 0.529 -0.705 4.995 2.126
C3 -2.320 -0.166 1.152 -0.185 -1.433 0.112
C4 0.498 0.753 1.925 2.119 -2.926 -2.509
C5 -0.068 -0.397 -0.746 2.266 -3.312 -4.124
C6 1.165 -0.973 -0.768 -2.546 1.765 1.302
C7 1.686 -1.782 -1.789 1.924 -1.892 -5.156
O8 2.943 -1.331 -2.418 -4.125 -0.700 -1.499
Cl9 1.988 -3.485 -1.246 -0.139 0.154 0.407
H10 -0.302 2.880 -0.565 0.444 0.058 -0.260
H11 -1.942 2.242 -1.045 1.361 0.101 1.162
H12 -1.615 2.899 0.542 -0.754 0.988 1.401
H13 -2.795 0.430 1.902 -0.086 0.478 0.542
H14 -2.104 -1.165 1.597 -0.400 0.509 -0.329
H15 -3.045 -0.266 0.346 0.009 -0.244 -0.078
H16 0.742 -0.273 2.360 -0.058 1.231 -0.504
H17 1.456 1.248 1.583 -1.097 -0.549 0.429
H18 0.056 1.276 2.665 -1.288 1.955 2.491
H19 -0.603 -0.619 -1.687 -0.156 0.304 0.532
H20 1.766 -0.857 0.068 1.288 0.202 1.593
H21 1.044 -1.932 -2.697 0.259 0.415 1.157
H22 3.504 -1.204 -1.725 2.732 0.627 2.859

NC/N=C/C=C\[C@@H]1CO1

Energy above the relaxed shape: 0.348 eV

atom x y z Fx Fy Fz
N1 2.253 -3.096 0.940 0.118 -0.036 -0.073
C2 2.143 -1.678 1.193 3.981 -0.835 -4.014
N3 1.830 -0.909 -0.005 0.048 0.063 -0.224
C4 0.783 -0.181 0.040 0.023 -0.037 0.065
C5 0.386 0.619 -1.111 0.005 -0.025 0.016
C6 -0.702 1.401 -1.180 -0.011 0.017 0.001
C7 -1.706 1.598 -0.122 0.027 -0.014 0.004
C8 -3.103 1.862 -0.478 -0.015 0.001 -0.007
O9 -2.256 2.923 -0.051 -0.003 0.015 0.004
H10 1.380 -3.445 0.567 -0.011 -0.004 -0.009
H11 2.955 -3.260 0.230 -0.029 -0.021 0.013
H12 3.102 -1.322 1.566 0.091 -0.016 -0.070
H13 1.482 -1.540 1.882 -4.201 0.873 4.305
H14 0.167 -0.139 0.945 -0.012 0.019 -0.006
H15 1.049 0.549 -1.963 0.001 0.003 0.000
H16 -0.890 1.962 -2.087 -0.004 -0.008 0.005
H17 -1.517 1.158 0.849 -0.004 0.003 -0.009
H18 -3.886 1.588 0.217 -0.005 0.000 0.002
H19 -3.381 1.892 -1.525 0.002 -0.002 -0.002

OCc1cc(Cl)on1

Energy above the relaxed shape: 5.402 eV

atom x y z Fx Fy Fz
O1 -0.384 2.146 -1.150 -0.718 -1.318 1.070
C2 -0.824 1.508 0.258 -9.236 -11.672 -19.207
C3 -0.409 -0.129 0.118 -0.934 5.454 2.838
C4 1.068 -0.529 0.275 0.128 15.410 -2.172
C5 0.925 -1.681 0.373 -3.414 -15.041 1.113
Cl6 2.058 -2.880 0.565 0.844 -1.202 0.132
O7 -0.360 -2.153 0.328 -1.228 -2.164 0.998
N8 -1.359 -1.046 0.367 5.871 0.709 -1.812
H9 -0.836 1.679 -1.938 0.813 0.756 2.495
H10 -1.968 1.514 0.084 1.913 0.195 1.362
H11 -0.466 1.911 0.905 7.573 8.663 13.201
H12 2.066 -0.033 0.235 -1.612 0.212 -0.018

C=C(C)/C=C/C=C\[Si](C)(C)C

Energy above the relaxed shape: 0.247 eV

atom x y z Fx Fy Fz
C1 2.578 3.448 1.835 0.154 -0.089 0.066
C2 1.678 2.649 1.240 -0.347 0.899 -0.058
C3 0.424 3.287 0.635 -0.045 -5.961 -0.761
C4 1.909 1.212 1.187 -0.267 0.085 -0.130
C5 1.074 0.316 0.623 0.043 0.007 0.020
C6 1.347 -1.107 0.596 -0.033 0.015 -0.017
C7 0.544 -2.041 0.044 -0.007 -0.011 -0.011
Si8 -1.096 -1.775 -0.817 0.016 0.009 0.007
C9 -2.344 -1.011 0.349 -0.013 0.000 0.015
C10 -1.706 -3.454 -1.356 0.018 -0.022 0.000
C11 -0.892 -0.682 -2.321 -0.016 -0.017 -0.008
H12 2.431 4.517 1.890 0.013 0.003 0.007
H13 3.478 3.043 2.276 0.025 0.012 0.016
H14 0.378 2.962 -0.438 -0.003 0.620 0.716
H15 0.386 4.281 0.737 -0.089 3.604 0.399
H16 -0.461 2.772 1.095 0.550 0.745 -0.261
H17 2.825 0.851 1.643 0.000 0.055 0.004
H18 0.156 0.662 0.165 -0.023 0.013 -0.010
H19 2.278 -1.410 1.066 0.023 -0.005 0.012
H20 0.899 -3.067 0.109 0.000 0.009 0.004
H21 -2.467 -1.626 1.242 0.004 0.003 -0.008
H22 -3.318 -0.924 -0.135 0.000 0.002 -0.007
H23 -2.044 -0.015 0.674 0.002 -0.004 0.003
H24 -2.666 -3.379 -1.868 -0.017 0.006 -0.009
H25 -1.837 -4.118 -0.501 0.001 0.000 0.004
H26 -1.000 -3.928 -2.041 -0.003 0.006 0.005
H27 -1.839 -0.593 -2.858 0.011 0.008 0.004
H28 -0.562 0.323 -2.056 0.002 0.014 0.003
H29 -0.155 -1.101 -3.007 0.000 -0.005 -0.005

C[C@@H](O)/C=C/C(=O)CCl

Energy above the relaxed shape: 3.568 eV

atom x y z Fx Fy Fz
C1 1.344 -2.388 0.487 9.071 6.686 -5.155
C2 1.282 -0.897 0.987 -1.532 0.117 0.862
O3 2.378 -0.029 0.540 0.802 -16.581 -6.287
C4 -0.189 -0.399 0.604 4.175 -2.782 2.347
C5 -0.405 0.575 -0.190 1.054 3.898 -2.066
C6 -1.761 1.030 -0.447 0.853 -5.270 3.018
O7 -2.662 0.360 0.008 -1.439 0.070 0.250
C8 -1.957 2.049 -1.308 -5.347 7.059 -4.592
Cl9 -1.171 3.588 -0.824 0.372 -0.205 0.034
H10 2.430 -2.703 0.743 -1.828 0.059 -0.360
H11 0.713 -3.005 0.792 -5.625 -4.821 2.992
H12 1.346 -2.343 -0.697 -0.180 -0.207 2.314
H13 1.399 -0.939 2.112 -0.555 0.106 -1.040
H14 2.271 0.699 0.830 -2.374 14.761 6.080
H15 -0.960 -1.002 1.003 -0.790 -0.342 0.438
H16 0.407 1.210 -0.605 -0.417 -0.719 0.346
H17 -1.721 1.878 -2.358 0.527 -0.336 0.237
H18 -3.165 2.420 -1.406 3.230 -1.491 0.579